Calculated positions (Å) and forces (eV/Å, ±0.009), a distorted molecule. Atoms in the order of the SMILES, hydrogens last

**FC/C=C/C=C/C=C\c1ccc(Cl)cc1**

Energy above the relaxed shape: 0.517 eV

27
positions, forces
F -3.913 -2.312 -4.236 0.358 -0.748 -1.115
C -4.087 -1.709 -3.039 0.086 1.043 1.139
C -3.130 -0.571 -2.877 0.848 0.616 0.476
C -2.190 -0.470 -1.896 -1.160 -0.612 -0.923
C -1.249 0.598 -1.699 -1.212 1.442 -2.699
C -0.385 0.708 -0.712 0.949 -0.598 1.667
C 0.512 1.838 -0.544 -1.400 -1.587 -0.422
C 1.447 1.937 0.369 2.059 1.122 1.383
C 1.896 0.957 1.357 0.284 -1.622 0.046
C 2.256 1.367 2.654 -0.186 -0.887 0.209
C 2.646 0.467 3.641 -0.030 -1.578 -2.084
C 2.751 -0.916 3.261 0.525 2.454 4.140
Cl 3.258 -2.051 4.511 -0.171 0.334 -0.591
C 2.435 -1.312 2.046 -0.038 -2.721 -3.116
C 2.044 -0.430 1.055 -0.557 1.939 -0.005
H -5.123 -1.374 -3.027 -0.056 0.140 0.228
H -3.918 -2.404 -2.227 -0.089 -0.429 0.062
H -3.188 0.225 -3.602 -0.102 0.153 -0.257
H -2.166 -1.291 -1.219 0.212 -0.517 0.719
H -1.282 1.413 -2.488 0.065 -0.930 0.979
H -0.366 -0.097 0.042 0.075 0.486 -0.323
H 0.338 2.648 -1.183 -0.166 1.117 -0.888
H 1.999 2.889 0.423 -0.331 -0.397 -0.029
H 2.153 2.385 2.927 -0.012 0.907 0.112
H 2.910 0.775 4.611 0.197 0.315 0.983
H 2.572 -2.378 1.785 -0.212 0.719 0.171
H 1.839 -0.756 0.043 0.062 -0.157 0.139